Geometry, computed (isolated molecules, Å, at the energy minimum):

34
C12H18N2O2
H 1.19 -1.21 2.91
H -0.48 -1.24 -2.11
C -0.19 -0.25 -1.77
H 1.48 -1.47 0.16
H -0.48 0.46 -2.54
N 1.70 0.98 2.33
C -1.14 -2.23 0.49
H -2.79 0.65 0.32
C 3.19 3.24 0.01
H -0.88 -2.87 1.33
H -4.11 -1.05 -0.86
H -2.62 0.87 -1.41
H -0.49 1.11 -0.16
C -2.37 0.20 -0.59
C -0.85 0.12 -0.44
H -0.95 -0.42 1.62
H -0.70 -2.69 -0.40
O 1.22 -1.78 2.14
H -3.08 -3.11 0.15
H 3.85 3.97 -1.85
H -2.70 -1.58 -1.75
C 1.62 0.36 1.21
C -2.65 -2.12 0.33
N 2.33 2.20 2.06
C 2.56 2.20 0.79
C 0.99 -0.98 1.00
H 0.90 -0.23 -1.70
H 3.51 4.10 0.58
H -3.08 -1.76 1.26
C 3.37 3.17 -1.31
H 3.05 2.30 -1.88
C -0.52 -0.85 0.71
C -3.02 -1.16 -0.80
O 2.14 1.06 0.18
SMILES: C=Cc1nnc([C@@H](O)[C@@H]2CCCC[C@@H]2C)o1

34
C12H18N2O2
H 2.69 0.28 -2.13
H -2.13 2.01 -0.58
C -0.84 -1.42 -1.62
C -1.93 -2.35 -1.10
C 1.21 2.82 4.87
C 1.41 -1.33 -2.79
O -0.18 0.78 2.19
H 1.21 0.78 4.36
C -0.89 1.26 1.15
H -1.57 -2.91 -0.23
C -1.42 0.34 0.11
H 2.42 -0.98 -0.93
H -0.09 -2.88 -3.01
H 1.00 -0.74 -3.62
C -0.29 -0.48 -0.54
C 0.31 -2.22 -2.23
N -1.04 2.54 1.19
H -2.20 -3.08 -1.87
H 0.36 1.08 -1.86
H -2.11 -0.35 0.60
H 0.73 -2.87 -1.46
H 1.79 2.69 5.77
O -2.12 1.08 -0.87
N -0.37 2.97 2.34
C 1.93 -0.39 -1.72
H 0.88 3.82 4.61
C 0.80 0.42 -1.10
C 0.89 1.78 4.11
H 0.14 -1.10 0.26
C 0.11 1.91 2.89
H 1.20 1.07 -0.32
H 2.22 -1.93 -3.20
H -1.27 -0.79 -2.41
H -2.83 -1.82 -0.82
SMILES: C=Cc1nnc([C@@H](O)[C@@H]2CCCC[C@H]2C)o1

34
C12H18N2O2
H 0.16 -1.91 -0.50
H -5.55 0.47 0.60
C 2.79 -0.95 -0.13
C 2.72 -0.80 1.39
C -4.60 2.02 -0.49
C -3.57 -0.13 0.07
H 3.72 1.43 -1.19
H 3.26 -1.62 1.87
O -2.40 0.20 -0.54
N -2.29 -1.84 0.30
H 2.79 1.85 0.25
H 0.10 1.11 -0.82
C -1.65 -0.92 -0.34
H -5.45 2.69 -0.45
H 3.23 0.12 1.69
H -0.68 -1.74 -2.60
H 0.94 1.32 1.43
N -3.56 -1.32 0.58
H 2.16 2.25 -1.35
C 0.56 0.23 -0.37
H -3.71 2.35 -1.00
C -0.26 -0.97 -0.86
C 0.51 0.36 1.15
H 0.79 -1.72 1.68
C -4.67 0.81 0.08
H 2.40 -1.93 -0.40
H -0.53 0.38 1.49
O -0.26 -0.93 -2.29
H 1.98 -0.14 -1.93
H 1.23 -0.59 2.94
H 3.83 -0.94 -0.46
C 1.27 -0.75 1.87
C 2.02 0.14 -0.88
C 2.71 1.49 -0.78
SMILES: C=Cc1nnc([C@@H](O)[C@H]2CCCC[C@@H]2C)o1

34
C12H18N2O2
C -1.65 -0.98 0.99
C 0.50 -1.41 -0.28
H -3.62 0.57 -0.31
H -2.10 2.37 -1.08
N 2.21 -1.04 -2.06
H -3.31 -2.32 0.65
H 0.01 -1.97 -1.08
H 0.01 1.08 -1.28
C -0.87 0.62 -0.82
C -3.00 1.10 0.42
H -3.63 1.88 0.85
C -2.42 -1.98 0.12
H 5.22 1.54 -1.44
H 0.12 0.21 1.03
N 3.35 -0.24 -2.17
H 3.74 1.78 1.26
C 4.50 1.97 0.51
H 5.28 2.68 0.74
H 1.41 -2.98 0.43
H -1.24 2.31 0.45
C 4.47 1.36 -0.68
C 3.45 0.40 -1.05
C 1.72 -0.80 -0.89
H -3.43 -0.31 2.01
H -2.02 0.70 2.28
C -2.56 0.13 1.52
O 2.44 0.10 -0.19
H -1.27 -1.54 1.85
H -1.81 -2.85 -0.11
H -2.75 -1.54 -0.82
C -1.79 1.70 -0.27
O 0.87 -2.27 0.79
C -0.44 -0.35 0.28
H -1.38 0.07 -1.62
SMILES: C=Cc1nnc([C@@H](O)[C@H]2CCCC[C@H]2C)o1

15
C4H6N2O3
C 0.92 -1.72 1.72
C 1.75 -0.81 2.52
H 0.48 -2.47 2.36
C 0.18 -0.33 0.01
O 1.28 -0.31 -0.47
C -0.67 1.11 -1.63
H -2.17 2.41 -1.30
N 2.40 -0.11 3.18
O -0.89 0.30 -0.42
H 0.12 1.82 -1.40
H -2.60 1.12 -2.23
O -0.16 -1.03 1.12
N -1.85 1.77 -2.01
H -0.33 0.43 -2.41
H 1.55 -2.19 0.96
SMILES: N#CCOC(=O)OCN

23
C8H14O
C -0.23 0.70 -1.64
H 1.22 2.11 2.01
C 1.54 -0.59 1.19
H 0.51 -1.78 -2.41
H -1.34 -2.12 0.01
H 1.03 -2.41 -0.85
H -0.94 1.41 -1.22
H 1.81 -0.30 2.20
C -0.07 -0.54 -0.76
H 2.19 -1.28 0.68
C 0.15 1.93 1.99
H -1.47 0.82 1.29
C 0.90 -1.50 -1.43
H 0.73 1.22 -1.76
H 1.88 -1.04 -1.58
C -0.39 0.90 1.33
O -0.52 2.88 2.69
C 0.42 -0.11 0.62
H -1.46 2.66 2.68
H -2.18 -0.58 -0.19
C -1.42 -1.23 -0.62
H -0.58 0.41 -2.63
H -1.78 -1.54 -1.60
SMILES: C=C(/C=C/O)C(C)(C)C